## Computed geometry and vibrations of c1cncc(CN[C@@H]2OCCCCS2)c1, C11H16N2OS (isolated molecules, Å, at the energy minimum)

31
c1cncc(CN[C@@H]2OCCCCS2)c1 C11H16N2OS
C -1.7234 -1.8891 1.9432
C 0.7216 0.8116 -1.7843
H -2.5980 -1.8335 2.5901
H -0.6060 -2.4612 -1.0516
H 1.0754 -2.9647 -0.8508
O 0.5479 -1.3601 0.2744
H 1.6346 5.3508 0.8301
C 0.1906 -2.6100 -0.3227
H -0.1689 5.3178 -0.8749
H 1.5934 0.1701 -1.6568
C 1.9501 2.2689 -0.1264
C 1.4268 4.4484 0.2701
H -0.5990 3.1993 -2.1278
C 0.9611 2.1322 -1.0983
H -1.6690 -4.0006 2.2655
H -2.3526 -3.5234 0.7209
H 0.5918 -3.5813 1.5178
H -0.2161 -4.5982 0.3365
H 2.5805 1.4205 0.1165
H -0.8611 -1.5554 2.5200
C -0.3497 -0.3103 0.0900
H 0.5834 0.9661 -2.8542
C 0.4137 4.4285 -0.6832
S -2.0577 -0.6771 0.6409
N -0.4422 0.0658 -1.2991
C -1.5450 -3.3133 1.4247
H 0.0492 0.4825 0.7276
C 0.1794 3.2507 -1.3759
C -0.1994 -3.5934 0.7649
N 2.1919 3.3931 0.5533
H -1.3034 0.5652 -1.4807

Frequencies (harmonic, cm-1): 18, 25, 42, 75, 114, 181, 199, 236, 258, 299, 319, 335, 370, 399, 410, 448, 498, 504, 579, 621, 644, 685, 717, 735, 803, 807, 814, 828, 854, 889, 925, 944, 954, 963, 977, 1005, 1020, 1042, 1054, 1060, 1082, 1114, 1125, 1135, 1144, 1196, 1214, 1238, 1244, 1254, 1279, 1290, 1309, 1314, 1332, 1367, 1377, 1383, 1403, 1406, 1415, 1457, 1458, 1479, 1484, 1488, 1497, 1512, 1515, 1622, 1640, 3026, 3034, 3037, 3054, 3058, 3058, 3071, 3084, 3108, 3109, 3115, 3155, 3165, 3176, 3206, 3534
Zero-point energy: 165.0 kcal/mol
Entropy at 298.15 K (vibrations below 60 cm^-1 counted as 60): 491.3 J/(mol K)
Rotational constants (GHz): 1.234, 0.268, 0.259